**Calculated reaction thermochemistry (isolated molecules, 298.15 K, ±2 kJ/mol)**

reaction	type	ΔH (kJ/mol)
O=CCB(O)O + water (O) → OB(O)CC(O)O	hydration of the carbonyl group	-25.0
O=CCB(O)O + hydroxylamine (NO) → ON=CCB(O)O + water (O)	oxime formation	-52.0
O=CCB(O)O + methane (C) → formaldehyde (C=O) + CCB(O)O	exchange of groups with methane	67.0
O=CCB(O)O + methanol (CO) → COC(O)CB(O)O	addition of methanol to the carbonyl group	-44.0
O=CCBr + water (O) → OC(O)CBr	hydration of the carbonyl group	-40.1
O=CCBr + hydrogen chloride (Cl) → O=CCCl + hydrogen bromide (Br)	exchange of bromine for chlorine	10.4
O=CCBr + ammonia (N) → NCC=O + hydrogen bromide (Br)	exchange of bromine for amino	8.4
O=CCBr + hydroxylamine (NO) → ON=CCBr + water (O)	oxime formation	-59.2
O=CCC(=O)Br + hydrogen cyanide (C#N) → N#CC(O)CC(=O)Br	addition of hydrogen cyanide to the carbonyl group	-62.9
O=CCC(=O)Br + hydrogen chloride (Cl) → O=CCC(=O)Cl + hydrogen bromide (Br)	exchange of bromine for chlorine	3.5
O=CCC(=O)Br + hydrogen peroxide (OO) → O=C(O)CC(=O)Br + water (O)	oxidation of the C(=O)-H group with hydrogen peroxide	-367.3
O=CCC(=O)Br + hydrogen ([H][H]) → O=C(Br)CCO	hydrogenation of the C=O bond	-91.5